Relaxed molecules: calculated positions (Å); atoms in the order of the SMILES, hydrogens last

C1: at (0.392, 1.483, -2.971)
O2: at (-0.458, 0.728, -2.113)
C3: at (0.052, 0.181, -0.983)
C4: at (1.528, 0.290, -0.723)
C5: at (1.891, -0.309, 0.621)
C6: at (1.310, 0.501, 1.766)
C7: at (0.990, -0.255, 3.024)
O8: at (1.141, 1.696, 1.664)
N9: at (-0.709, -0.422, -0.169)
C10: at (-2.118, -0.476, -0.500)
C11: at (-2.822, -1.310, 0.535)
F12: at (-2.441, -2.610, 0.436)
F13: at (-4.164, -1.272, 0.313)
H14: at (-0.230, 1.780, -3.808)
H15: at (1.225, 0.885, -3.336)
H16: at (0.768, 2.371, -2.466)
H17: at (1.818, 1.340, -0.739)
H18: at (2.070, -0.211, -1.526)
H19: at (1.555, -1.340, 0.695)
H20: at (2.977, -0.301, 0.748)
H21: at (0.720, 0.431, 3.819)
H22: at (0.161, -0.932, 2.812)
H23: at (1.840, -0.869, 3.323)
H24: at (-2.564, 0.521, -0.495)
H25: at (-2.301, -0.918, -1.482)
H26: at (-2.631, -0.981, 1.555)

SMILES: CO/C(CCC(C)=O)=N\CC(F)F


C1: at (-0.994, 1.778, -3.005)
C2: at (-1.042, 1.431, -1.722)
C3: at (-0.145, 0.397, -1.121)
O4: at (-0.970, -0.499, -0.378)
C5: at (-0.295, -1.497, 0.216)
O6: at (0.893, -1.660, 0.083)
C7: at (-1.186, -2.363, 1.058)
S8: at (-1.718, -1.526, 2.567)
C9: at (-0.108, -1.190, 3.301)
C10: at (0.870, 1.088, -0.200)
C11: at (2.140, 1.528, -0.865)
O12: at (0.623, 1.275, 0.966)
H13: at (-1.630, 2.558, -3.398)
H14: at (-0.321, 1.288, -3.696)
H15: at (-1.719, 1.915, -1.029)
H16: at (0.394, -0.151, -1.894)
H17: at (-0.647, -3.275, 1.298)
H18: at (-2.098, -2.600, 0.512)
H19: at (-0.306, -0.763, 4.281)
H20: at (0.448, -0.471, 2.704)
H21: at (0.458, -2.111, 3.420)
H22: at (2.695, 2.191, -0.209)
H23: at (1.925, 2.022, -1.812)
H24: at (2.734, 0.638, -1.079)

SMILES: C=C[C@H](OC(=O)CSC)C(C)=O